Enthalpies of isomers of C5H6N4O, calculated (isolated molecules, 298.15 K, machine-learned potential, ±0.009 eV)

{"isomer": "Nc1ncncc1/C=N/O", "delta_h_relative_to_the_lowest_isomer_listed_ev": 0.000}
{"isomer": "Nc1ncncc1/C=N\\O", "delta_h_relative_to_the_lowest_isomer_listed_ev": 0.222}